**Enthalpies of homolysis of CCOC1CCCC1C (calculated, gas phase, 298.15 K, machine-learned potential, ±0.5 kcal/mol)**

| bond | radicals formed | enthalpy of homolysis (kcal/mol) |
| --- | --- | --- |
| C-H | [CH2]COC1CCCC1C + hydrogen atom ([H]) | 102.5 |
| C-H | [CH2]C1CCCC1OCC + hydrogen atom ([H]) | 101.4 |
| C-H | CCOC1[CH]CCC1C + hydrogen atom ([H]) | 97.4 |
| C-H | CCOC1C[CH]CC1C + hydrogen atom ([H]) | 96.8 |
| C-H | CCOC1CC[CH]C1C + hydrogen atom ([H]) | 96.8 |
| C-H | CCOC1CCC[C]1C + hydrogen atom ([H]) | 95.3 |
| C-H | C[CH]OC1CCCC1C + hydrogen atom ([H]) | 94.3 |
| C-H | CCO[C]1CCCC1C + hydrogen atom ([H]) | 94.0 |
| C-C | CCOC1[CH]CCC1 + methyl radical ([CH3]) | 87.1 |
| C-C | methyl radical ([CH3]) + [CH2]OC1CCCC1C | 86.6 |
| C-O | ethyl radical ([CH2]C) + CC1CCCC1[O] | 84.7 |
| C-O | CC[O] + CC1[CH]CCC1 | 84.5 |